Tautomers, calculated (gas phase, 298.15 K, ±2 kJ/mol)

tautomer A                  tautomer B                  ΔH (A to B) (kJ/mol)  ΔG (A to B) (kJ/mol)
O=CCC=Cc1cccc(Cc2ccccc2)c1  OC=CC=Cc1cccc(Cc2ccccc2)c1  16.2                  14.1
COC(N)C(=O)NCC(C)C          COC(N)C(O)=NCC(C)C          57.9                  59.7
COC(N)C(=O)NCC(C)C          COC(N)=C(O)NCC(C)C          116.5                 116.8
COC(N)C(=O)NCC(C)C          COC(=N)C(O)NCC(C)C          60.1                  63.0